# Computed reaction energies (gas phase, 298.15 K, ±0.03 eV)

reaction: type; ΔH (eV); ΔG (eV)
- O=C(O)c1csc(CO)n1 → OCc1nccs1 + carbon dioxide, O=C=O: loss of carbon dioxide; -0.241; -0.701
- O=C(O)c1csc(CO)n1 + chlorine, ClCl → O=C(O)c1csc(C(O)Cl)n1 + hydrogen chloride, Cl: chlorination of a saturated carbon; -1.352; -1.306